## Enthalpies of homolysis of COc1c[nH]c2ccccc12, calculated (gas phase, 298.15 K, ±0.5 kcal/mol)

bond: radicals formed | enthalpy of homolysis (kcal/mol)
- C-H: COc1[c][nH]c2ccccc12 + hydrogen atom, [H] | 114.3
- C-H: COc1c[nH]c2ccc[c]c12 + hydrogen atom, [H] | 113.8
- C-H: COc1c[nH]c2[c]cccc12 + hydrogen atom, [H] | 113.5
- C-H: COc1c[nH]c2cc[c]cc12 + hydrogen atom, [H] | 113.2
- C-H: COc1c[nH]c2c[c]ccc12 + hydrogen atom, [H] | 112.8
- C-O: methoxy radical, C[O] + [c]1c[nH]c2ccccc12 | 104.5
- C-H: [CH2]Oc1c[nH]c2ccccc12 + hydrogen atom, [H] | 97.6
- N-H: COC1=C[N]c2ccccc21 + hydrogen atom, [H] | 84.0
- C-O: methyl radical, [CH3] + [O]c1c[nH]c2ccccc12 | 53.8